**Bonds broken and formed (computed, isolated molecules, 298.15 K, bond dissociation enthalpies in kcal/mol, machine-learned potential, ±0.6 kcal/mol)**

Nc1ccc2ccc(CO)nc2c1 + F → Nc1ccc2ccc(F)nc2c1 + CO
Broken: C-C in Nc1ccc2ccc(CO)nc2c1 97.5, F-H in F 136.3
Formed: C-F in Nc1ccc2ccc(F)nc2c1 126.1, C-H in CO 96.0
ΔH = 233.8 - 222.1 = 11.7 kcal/mol

Nc1ccc2ccc(Cc3ccccc3)nc2c1 + Cl → Clc1ccccc1 + Cc1ccc2ccc(N)cc2n1
Broken: C-C in Nc1ccc2ccc(Cc3ccccc3)nc2c1 92.0, Cl-H in Cl 103.0
Formed: C-Cl in Clc1ccccc1 96.9, C-H in Cc1ccc2ccc(N)cc2n1 90.7
ΔH = 195.0 - 187.6 = 7.4 kcal/mol